## Enthalpies of isomers, calculated (gas phase, 298.15 K)

### C12H11N7O2 (±0.3 kcal/mol)

isomer: ΔH relative to the lowest isomer listed (kcal/mol)
- O=[N+]([O-])c1ncnc(/N=N/c2cccc3c2CCNC3)n1: 0.0
- O=[N+]([O-])c1ncnc(/N=N\c2cccc3c2CCNC3)n1: 6.3

### C12H18N4O (±0.3 kcal/mol)

- CCO[C@@H]1CCCC[C@H]1/C=N/c1cncnn1: 0.0
- CCO[C@@H]1CCCC[C@@H]1/C=N/c1cncnn1: 0.5
- CCO[C@@H]1CCCC[C@@H]1/C=N\c1cncnn1: 2.2
- CCO[C@@H]1CCCC[C@H]1/C=N\c1cncnn1: 3.2

### C8H14O3 (±0.2 kcal/mol)

- CC[C@@H]1COC(=O)[C@H]1COC: 0.0
- CC[C@@H]1COC(=O)[C@@H]1COC: 1.0

### C13H15NO3S (±0.3 kcal/mol)

- C[S@@](=O)[C@H]1C=CCC[C@@H]1c1ccc([N+](=O)[O-])cc1: 0.0
- C[S@@](=O)[C@@H]1C=CCC[C@@H]1c1ccc([N+](=O)[O-])cc1: 0.9
- C[S@@](=O)[C@@H]1C=CCC[C@H]1c1ccc([N+](=O)[O-])cc1: 1.1
- C[S@@](=O)[C@H]1C=CCC[C@H]1c1ccc([N+](=O)[O-])cc1: 2.3

### C13H12O2S2 (±0.7 kcal/mol)

- O=C(COc1ccccc1)SCc1cccs1: 0.0
- C=C[C@@H](OC(=O)Cc1cccs1)c1cccs1: 5.6

### C12H13NO (±0.2 kcal/mol)

- CC(=O)/C=C/C=C/c1ccc(N)cc1: 0.0
- CC(=O)/C=C\C=C\c1ccc(N)cc1: 1.4
- CC(=O)/C=C/C=C\c1ccc(N)cc1: 2.6
- CC(=O)/C=C\C=C/c1ccc(N)cc1: 5.0

### C9H12O5 (±0.2 kcal/mol)

- COC(=O)[C@@H]1CC[C@H](OC(C)=O)C1=O: 0.0
- COC(=O)[C@@H]1CC[C@@H](OC(C)=O)C1=O: 0.8

### C7H12N2O2 (±0.5 kcal/mol)

- CC(=O)N[C@@H]1CCNC(=O)C1: 0.0
- C=C[C@@H](CO)N/C=C\C(N)=O: 37.5